## Bond strengths of NCC=NCF, computed (isolated molecules, 298.15 K, ±1.8 kJ/mol)

| bond | radicals formed | bond dissociation enthalpy (kJ/mol) |
| --- | --- | --- |
| C-N | [NH2] + [CH2]C=NCF | 315 |
| C-H | N[CH]C=NCF + [H] | 316 |
| C-N | [N]=CCN + [CH2]F | 341 |
| C-C | [CH2]N + [CH]=NCF | 362 |
| C-H | NCC=N[CH]F + [H] | 362 |
| C-H | NC[C]=NCF + [H] | 416 |
| N-H | [NH]CC=NCF + [H] | 420 |
| C-F | [CH2]N=CCN + [F] | 442 |